Calculated conformers (isolated molecules, atoms numbered as in the SMILES, hydrogens last, machine-learned potential, ±0.4 kJ/mol)

Cc1nn(CCCc2ccc3c(c2)NCC3)nc1C(C)(C)C:

{"conformer": "1", "shape": "N3-N4-C5-C6 116°; N4-C5-C6-C7 -64°; C5-C6-C7-C8 80°; C6-C7-C8-C9 69°; N17-C18-C19-C20 129°", "delta_e_kj_per_mol": 0.0}
{"conformer": "2", "shape": "N3-N4-C5-C6 -128°; N4-C5-C6-C7 71°; C5-C6-C7-C8 -75°; C6-C7-C8-C9 -79°; N17-C18-C19-C20 178°", "delta_e_kj_per_mol": 5.2}
{"conformer": "3", "shape": "N3-N4-C5-C6 -107°; N4-C5-C6-C7 64°; C5-C6-C7-C8 68°; C6-C7-C8-C9 85°; N17-C18-C19-C20 -111°", "delta_e_kj_per_mol": 5.8}
{"conformer": "4", "shape": "N3-N4-C5-C6 76°; N4-C5-C6-C7 66°; C5-C6-C7-C8 67°; C6-C7-C8-C9 -97°; N17-C18-C19-C20 -2°", "delta_e_kj_per_mol": 5.9}
{"conformer": "5", "shape": "N3-N4-C5-C6 111°; N4-C5-C6-C7 -65°; C5-C6-C7-C8 -68°; C6-C7-C8-C9 99°; N17-C18-C19-C20 9°", "delta_e_kj_per_mol": 6.9}

C#CC[C@@H](O)[C@H](O)C(N)=O:

{"conformer": "1", "shape": "C2-C3-C4-O5 57°; C3-C4-O5-H15 -52°; C3-C4-C6-O7 67°; C4-C6-O7-H17 -129°; C4-C6-C8-N9 -57°; hydrogen bond O7-H···O10 1.94 Å; hydrogen bond N9-H···O5 2.07 Å", "delta_e_kj_per_mol": 0.0}
{"conformer": "2", "shape": "C2-C3-C4-O5 57°; C3-C4-O5-H15 -54°; C3-C4-C6-O7 -171°; C4-C6-O7-H17 39°; C4-C6-C8-N9 111°; hydrogen bond O7-H···O5 2.06 Å", "delta_e_kj_per_mol": 6.5}
{"conformer": "3", "shape": "C2-C3-C4-O5 179°; C3-C4-O5-H15 -163°; C3-C4-C6-O7 -57°; C4-C6-O7-H17 -45°; C4-C6-C8-N9 158°", "delta_e_kj_per_mol": 7.8}
{"conformer": "4", "shape": "C2-C3-C4-O5 171°; C3-C4-O5-H15 79°; C3-C4-C6-O7 -68°; C4-C6-O7-H17 -126°; C4-C6-C8-N9 -62°; hydrogen bond O5-H···O7 2.21 Å; hydrogen bond O7-H···O10 1.92 Å", "delta_e_kj_per_mol": 9.0}